**Calculated reaction thermochemistry (isolated molecules, 298.15 K, machine-learned potential, ±0.9 kcal/mol)**

reaction: reaction enthalpy (kcal/mol)
C=CC(C)CCc1ccccc1 + O[N+](=O)[O-] → C=CC(C)CCc1ccc([N+](=O)[O-])cc1 + O: -31.3
CS(=O)(=O)N1CCC(Cc2ccccc2)C1 + O[N+](=O)[O-] → CS(=O)(=O)N1CCC(Cc2ccc([N+](=O)[O-])cc2)C1 + O: -31.2